**Computed electron affinities of radicals (isolated molecules, 298.15 K, ±2 kJ/mol)**

radical: anion; electron affinity (kJ/mol)
- C=CC[N]C(=O)c1cccc(CC)c1: C=CC[N-]C(=O)c1cccc(CC)c1; 289
- C=CC[N]C(=O)c1cccc(C=C)c1: C=CC[N-]C(=O)c1cccc(C=C)c1; 298
- C=CC[N]C(=O)c1cccc(C(F)(F)F)c1: C=CC[N-]C(=O)c1cccc(C(F)(F)F)c1; 320
- C=CC[N]C(=O)c1cccc(C=O)c1: C=CC[N-]C(=O)c1cccc(C=O)c1; 321